Bonds broken and formed, calculated (isolated molecules, 298.15 K, bond dissociation enthalpies in kcal/mol, machine-learned potential, ±0.7 kcal/mol):

CS(=O)(=O)c1ccnc(Cc2ccccc2)c1 + F → FCc1ccccc1 + CS(=O)(=O)c1ccncc1
Broken: C-C in CS(=O)(=O)c1ccnc(Cc2ccccc2)c1 88.5, F-H in F 136.3
Formed: C-F in FCc1ccccc1 98.9, C-H in CS(=O)(=O)c1ccncc1 107.9
ΔH = 224.8 - 206.8 = 18.0 kcal/mol